## Conformers, computed (gas phase, atoms numbered as in the SMILES, hydrogens last, ±0.1 kcal/mol)

### CC(=O)c1ccc(C)cc1NC(=O)O

conformer: shape | relative energy (kcal/mol)
- 1: C1-C2-C4-C5 -2°; C9-C10-N11-C12 0°; C10-N11-C12-O13 0°; N11-C12-O14-H25 180°; hydrogen bond N11-H···O3 1.79 Å | 0.00
- 2: C1-C2-C4-C5 2°; C9-C10-N11-C12 -7°; C10-N11-C12-O13 -180°; N11-C12-O14-H25 -180°; hydrogen bond N11-H···O3 1.77 Å | 3.87
- 3: C1-C2-C4-C5 0°; C9-C10-N11-C12 -1°; C10-N11-C12-O13 1°; N11-C12-O14-H25 0°; hydrogen bond N11-H···O3 1.74 Å | 5.47
- 4: C1-C2-C4-C5 1°; C9-C10-N11-C12 -3°; C10-N11-C12-O13 0°; N11-C12-O14-H25 -1°; hydrogen bond N11-H···O3 1.74 Å | 5.52

### CO[C@]1(C=O)C[C@]1(N)NO

- 1: C1-O2-C3-C4 83°; O2-C3-C4-O5 -175°; C6-C7-N8-H17 37°; C6-C7-N9-O10 -148°; C7-N9-O10-H20 102°; hydrogen bond N8-H···O5 2.23 Å | 0.00
- 2: C1-O2-C3-C4 71°; O2-C3-C4-O5 -1°; C6-C7-N8-H17 -78°; C6-C7-N9-O10 65°; C7-N9-O10-H20 126°; hydrogen bond N9-H···O2 2.16 Å | 0.43
- 3: C1-O2-C3-C4 80°; O2-C3-C4-O5 -173°; C6-C7-N8-H17 34°; C6-C7-N9-O10 60°; C7-N9-O10-H20 103°; hydrogen bond N8-H···O5 2.29 Å; hydrogen bond N9-H···O2 2.17 Å | 0.86
- 4: C1-O2-C3-C4 73°; O2-C3-C4-O5 -1°; C6-C7-N8-H17 161°; C6-C7-N9-O10 -150°; C7-N9-O10-H20 99° | 0.92
- 5: C1-O2-C3-C4 -78°; O2-C3-C4-O5 -179°; C6-C7-N8-H17 -58°; C6-C7-N9-O10 -167°; C7-N9-O10-H20 -35°; hydrogen bond N8-H···O5 2.07 Å; hydrogen bond O10-H···N8 2.05 Å | 1.71